# Calculated bonds broken and formed (isolated molecules, 298.15 K, bond dissociation enthalpies in kJ/mol, ±1.8 kJ/mol)

C=CCPC + hydrogen peroxide (OO) → allyl alcohol (C=CCO) + CPO
Broken: C-P in C=CCPC 244.4, O-O in hydrogen peroxide (OO) 209.5
Formed: C-O in allyl alcohol (C=CCO) 331.2, P-O in CPO 394.0
ΔH = 453.9 - 725.2 = -271.3 kJ/mol